## Proton affinities, calculated (isolated molecules, 298.15 K, machine-learned potential, ±3 kJ/mol)

### C=Cc1ccc(SC)cn1

ion formed: atom, proton affinity (kJ/mol)
- C=Cc1ccc(SC)c[nH+]1: N, 951.8
- C=Cc1ccc([SH+]C)cn1: S, 828.5

### COC(=O)CNc1cccc(C(C)(C)C)c1

- COC(=O)C[NH2+]c1cccc(C(C)(C)C)c1: N, 930.0
- COC(=[OH+])CNc1cccc(C(C)(C)C)c1: O, 873.9

### COC(=O)c1ccc2cccc(C(N)=O)c2c1

- COC(=O)c1ccc2cccc(C(N)=[OH+])c2c1: O, 901.7
- COC(=[OH+])c1ccc2cccc(C(N)=O)c2c1: O, 877.8
- C[OH+]C(=O)c1ccc2cccc(C(N)=O)c2c1: O, 794.3